Computed bond dissociation enthalpy by substituent (gas phase, 298.15 K, ±2 kJ/mol)

substituent: molecule, product, bond dissociation enthalpy (kJ/mol)
- dimethylamino: CN(C)c1ccccc1CO, CN(C)c1ccc[c]c1CO + [H], 470
- amino: Nc1ccccc1CO, Nc1ccc[c]c1CO + [H], 470
- hydroxymethyl: OCc1ccccc1CO, OCc1[c]cccc1CO + [H], 470
- hydroxy: OCc1ccccc1O, OCc1[c]cccc1O + [H], 470
- bromo: OCc1ccccc1Br, OCc1[c]cccc1Br + [H], 471
- vinyl: C=Cc1ccccc1CO, C=Cc1ccc[c]c1CO + [H], 471
- acetamido: CC(=O)Nc1ccccc1CO, CC(=O)Nc1ccc[c]c1CO + [H], 471
- phenyl: OCc1ccccc1-c1ccccc1, OCc1[c]cccc1-c1ccccc1 + [H], 471
- H: benzyl alcohol (OCc1ccccc1), OCc1[c]cccc1 + [H], 471
- aminomethyl: NCc1ccccc1CO, NCc1ccc[c]c1CO + [H], 471
- methoxy: COc1ccccc1CO, COc1ccc[c]c1CO + [H], 472
- acetyl: CC(=O)c1ccccc1CO, CC(=O)c1ccc[c]c1CO + [H], 472
- ethynyl: C#Cc1ccccc1CO, C#Cc1ccc[c]c1CO + [H], 473
- carbamoyl: NC(=O)c1ccccc1CO, NC(=O)c1ccc[c]c1CO + [H], 473
- formyl: O=Cc1ccccc1CO, O=Cc1ccc[c]c1CO + [H], 473
- carboxy: O=C(O)c1ccccc1CO, O=C(O)c1ccc[c]c1CO + [H], 473
- chloro: OCc1ccccc1Cl, OCc1[c]cccc1Cl + [H], 474
- trifluoromethyl: OCc1ccccc1C(F)(F)F, OCc1[c]cccc1C(F)(F)F + [H], 475
- nitro: O=[N+]([O-])c1ccccc1CO, O=[N+]([O-])c1ccc[c]c1CO + [H], 475
- fluoro: OCc1ccccc1F, OCc1[c]cccc1F + [H], 475

- amino: COc1ccc2c(N)c[nH]c2c1, COc1ccc2c(N)[c][nH]c2c1 + [H], 460
- acetamido: COc1ccc2c(NC(C)=O)c[nH]c2c1, COc1ccc2c(NC(C)=O)[c][nH]c2c1 + [H], 482
- methylthio: COc1ccc2c(SC)c[nH]c2c1, COc1ccc2c(SC)[c][nH]c2c1 + [H], 486
- mercapto: COc1ccc2c(S)c[nH]c2c1, COc1ccc2c(S)[c][nH]c2c1 + [H], 490
- carbamoyl: COc1ccc2c(C(N)=O)c[nH]c2c1, COc1ccc2c(C(N)=O)[c][nH]c2c1 + [H], 497
- vinyl: C=Cc1c[nH]c2cc(OC)ccc12, C=Cc1[c][nH]c2cc(OC)ccc12 + [H], 497
- isopropyl: COc1ccc2c(C(C)C)c[nH]c2c1, COc1ccc2c(C(C)C)[c][nH]c2c1 + [H], 498
- ethyl: CCc1c[nH]c2cc(OC)ccc12, CCc1[c][nH]c2cc(OC)ccc12 + [H], 499
- H: COc1ccc2cc[nH]c2c1, COc1ccc2c[c][nH]c2c1 + [H], 499
- methyl: COc1ccc2c(C)c[nH]c2c1, COc1ccc2c(C)[c][nH]c2c1 + [H], 499
- benzyl: COc1ccc2c(Cc3ccccc3)c[nH]c2c1, COc1ccc2c(Cc3ccccc3)[c][nH]c2c1 + [H], 499
- hydroxymethyl: COc1ccc2c(CO)c[nH]c2c1, COc1ccc2c(CO)[c][nH]c2c1 + [H], 499
- acetoxy: COc1ccc2c(OC(C)=O)c[nH]c2c1, COc1ccc2c(OC(C)=O)[c][nH]c2c1 + [H], 503
- ethynyl: C#Cc1c[nH]c2cc(OC)ccc12, C#Cc1[c][nH]c2cc(OC)ccc12 + [H], 503
- methoxycarbonyl: COC(=O)c1c[nH]c2cc(OC)ccc12, COC(=O)c1[c][nH]c2cc(OC)ccc12 + [H], 504
- cyano: COc1ccc2c(C#N)c[nH]c2c1, COc1ccc2c(C#N)[c][nH]c2c1 + [H], 505
- bromo: COc1ccc2c(Br)c[nH]c2c1, COc1ccc2c(Br)[c][nH]c2c1 + [H], 506
- chloro: COc1ccc2c(Cl)c[nH]c2c1, COc1ccc2c(Cl)[c][nH]c2c1 + [H], 506
- methylsulfonyl: COc1ccc2c(S(C)(=O)=O)c[nH]c2c1, COc1ccc2c(S(C)(=O)=O)[c][nH]c2c1 + [H], 509
- nitro: COc1ccc2c([N+](=O)[O-])c[nH]c2c1, COc1ccc2c([N+](=O)[O-])[c][nH]c2c1 + [H], 511

- 4-aminophenyl: C[Si](C)(C)c1cc(-c2ccc(N)cc2)[nH]n1, C[Si](C)(C)C1=N[N]C(c2ccc(N)cc2)=C1 + [H], 403
- 4-chlorophenyl: C[Si](C)(C)c1cc(-c2ccc(Cl)cc2)[nH]n1, C[Si](C)(C)C1=N[N]C(c2ccc(Cl)cc2)=C1 + [H], 414
- cyclopropyl: C[Si](C)(C)c1cc(C2CC2)[nH]n1, C[Si](C)(C)C1=N[N]C(C2CC2)=C1 + [H], 423
- cyclobutyl: C[Si](C)(C)c1cc(C2CCC2)[nH]n1, C[Si](C)(C)C1=N[N]C(C2CCC2)=C1 + [H], 431
- H: C[Si](C)(C)c1cc[nH]n1, C[Si](C)(C)C1=N[N]C=C1 + [H], 448
- dihydroxyboryl: C[Si](C)(C)c1cc(B(O)O)[nH]n1, C[Si](C)(C)C1=N[N]C(B(O)O)=C1 + [H], 449
- methylsulfinyl: CS(=O)c1cc([Si](C)(C)C)n[nH]1, CS(=O)C1=CC([Si](C)(C)C)=N[N]1 + [H], 456